Electron affinities of radicals (computed, gas phase, 298.15 K, ±0.02 eV)

radical: anion, electron affinity (eV)
[CH2]S(=O)(=O)OC(C)CC: [CH2-]S(=O)(=O)OC(C)CC, 2.413